**Bond dissociation enthalpies, calculated (isolated molecules, 298.15 K, from a machine-learned potential, ±0.02 eV)**

CN=NCB(O)O:

bond	radicals formed	bond dissociation enthalpy (eV)
B-O	CN=NC[B]O + [OH]	6.486
O-H	CN=NCB([O])O + [H]	5.013
C-B	[CH2]N=NC + O[B]O	4.037
C-H	[CH2]N=NCB(O)O + [H]	3.809
C-H	CN=N[CH]B(O)O + [H]	3.670
C-N	[CH3] + [N]=NCB(O)O	2.334
C-N	CN=[N] + [CH2]B(O)O	2.212

N#CCCC(=O)OCc1ccc([N+](=O)[O-])cc1:

bond	radicals formed	bond dissociation enthalpy (eV)
C-C	[C]#N + [CH2]CC(=O)OCc1ccc([N+](=O)[O-])cc1	5.209
C-H	N#CCCC(=O)OCc1c[c]c([N+](=O)[O-])cc1 + [H]	5.017
C-H	N#CCCC(=O)OCc1[c]cc([N+](=O)[O-])cc1 + [H]	4.929
C-C	[CH2]OC(=O)CCC#N + O=[N+]([O-])c1cc[c]cc1	4.435
C-O	N#CCC[C]=O + [O]Cc1ccc([N+](=O)[O-])cc1	4.360
C-H	N#CC[CH]C(=O)OCc1ccc([N+](=O)[O-])cc1 + [H]	4.168
C-C	[CH2]CC#N + O=[C]OCc1ccc([N+](=O)[O-])cc1	4.099
C-H	N#C[CH]CC(=O)OCc1ccc([N+](=O)[O-])cc1 + [H]	4.056
C-H	N#CCCC(=O)O[CH]c1ccc([N+](=O)[O-])cc1 + [H]	3.732
C-C	[CH2]C#N + [CH2]C(=O)OCc1ccc([N+](=O)[O-])cc1	3.425
C-O	N#CCCC([O])=O + [CH2]c1ccc([N+](=O)[O-])cc1	3.345
C-N	N#CCCC(=O)OCc1cc[c]cc1 + O=[N+][O-]	3.164

C#CCC(C(=O)NCC(=O)O)C(C)C:

bond	radicals formed	bond dissociation enthalpy (eV)
C-H	[C]#CCC(C(=O)NCC(=O)O)C(C)C + [H]	5.776
C-C	[C]#C + [CH2]C(C(=O)NCC(=O)O)C(C)C	5.439
O-H	C#CCC(C(=O)NCC([O])=O)C(C)C + [H]	4.832
N-H	C#CCC(C(=O)[N]CC(=O)O)C(C)C + [H]	4.809
C-O	C#CCC(C(=O)NC[C]=O)C(C)C + [OH]	4.806
C-H	C#CCC(C(=O)NCC(=O)O)C([CH2])C + [H]	4.395
C-N	C#CCC([C]=O)C(C)C + [NH]CC(=O)O	4.235
C-H	C#CCC([C](C)C)C(=O)NCC(=O)O + [H]	4.199
C-H	C#CC[C](C(=O)NCC(=O)O)C(C)C + [H]	4.123
C-N	C#CCC(C([NH])=O)C(C)C + [CH2]C(=O)O	4.045
C-C	C#CC[CH]C(C)C + O=[C]NCC(=O)O	3.861
C-H	C#C[CH]C(C(=O)NCC(=O)O)C(C)C + [H]	3.849
C-C	C#CCC([CH]C)C(=O)NCC(=O)O + [CH3]	3.839
C-C	C#CCC(C(=O)N[CH2])C(C)C + O=[C]O	3.777
C-H	C#CCC(C(=O)N[CH]C(=O)O)C(C)C + [H]	3.643
C-C	C#CC[CH]C(=O)NCC(=O)O + C[CH]C	3.590
C-C	C#C[CH2] + CC(C)[CH]C(=O)NCC(=O)O	3.149

CSCNS(=O)(=O)CN(C)C:

bond	radicals formed	bond dissociation enthalpy (eV)
N-H	CSC[N]S(=O)(=O)CN(C)C + [H]	4.415
C-H	[CH2]SCNS(=O)(=O)CN(C)C + [H]	4.119
C-H	[CH2]N(C)CS(=O)(=O)NCSC + [H]	4.032
C-H	CS[CH]NS(=O)(=O)CN(C)C + [H]	3.988
C-H	CSCNS(=O)(=O)[CH]N(C)C + [H]	3.942
C-N	[CH2]SC + CN(C)CS([NH])(=O)=O	3.579
C-N	[CH2]S(=O)(=O)NCSC + C[N]C	3.523
C-N	C[N]CS(=O)(=O)NCSC + [CH3]	3.439
C-S	[CH3] + CN(C)CS(=O)(=O)NC[S]	3.123
C-S	C[S] + [CH2]NS(=O)(=O)CN(C)C	2.978
C-S	CSCN[S](=O)=O + [CH2]N(C)C	2.869
N-S	CSC[NH] + CN(C)C[S](=O)=O	2.859

CC(=O)NN1CCN([N+](=O)[O-])CC1:

bond	radicals formed	bond dissociation enthalpy (eV)
C-H	[CH2]C(=O)NN1CCN([N+](=O)[O-])CC1 + [H]	4.261
C-H	CC(=O)NN1[CH]CN([N+](=O)[O-])CC1 + [H]	4.120
C-H	CC(=O)NN1C[CH]N([N+](=O)[O-])CC1 + [H]	4.079
C-C	[CH3] + O=[C]NN1CCN([N+](=O)[O-])CC1	3.792
N-H	CC(=O)[N]N1CCN([N+](=O)[O-])CC1 + [H]	3.677
C-N	C[C]=O + [NH]N1CCN([N+](=O)[O-])CC1	3.312
N-N	CC([NH])=O + O=[N+]([O-])N1CC[N]CC1	3.086
N-N	CC(=O)NN1CC[N]CC1 + O=[N+][O-]	2.073

NC(=S)CCCl:

bond	radicals formed	bond dissociation enthalpy (eV)
C-N	[NH2] + S=[C]CCCl	4.260
C-H	NC(=S)C[CH]Cl + [H]	4.242
N-H	[NH]C(=S)CCCl + [H]	4.185
C-H	NC(=S)[CH]CCl + [H]	3.914
C-Cl	[CH2]CC(N)=S + [Cl]	3.687
C-C	N[C]=S + [CH2]CCl	3.670
C-C	[CH2]C(N)=S + [CH2]Cl	3.432